**Calculated conformers of C=C/C=C(/S)C(=O)C(C)C (isolated molecules, atoms numbered as in the SMILES, hydrogens last, from a machine-learned potential, ±0.1 kcal/mol)**

conformer	shape	ΔE (kcal/mol)
1	C1-C2-C3-C4 178°; C3-C4-S5-H15 -137°; C3-C4-C6-O7 44°; C4-C6-C8-C9 63°	0.00
2	C1-C2-C3-C4 -179°; C3-C4-S5-H15 153°; C3-C4-C6-O7 -132°; C4-C6-C8-C9 -144°	0.69
3	C1-C2-C3-C4 -177°; C3-C4-S5-H15 150°; C3-C4-C6-O7 -125°; C4-C6-C8-C9 77°	0.71
4	C1-C2-C3-C4 -178°; C3-C4-S5-H15 139°; C3-C4-C6-O7 -49°; C4-C6-C8-C9 -115°	0.76